# Proton affinities (calculated, isolated molecules, 298.15 K, ±1.8 kJ/mol)

## cyanocyclopropane (N#CC1CC1)

ion formed,atom,proton affinity (kJ/mol)
[NH+]#CC1CC1,N,807

## N#CC1CC1CO

ion formed,atom,proton affinity (kJ/mol)
[NH+]#CC1CC1CO,N,823
N#CC1CC1C[OH2+],O,789

## N#CC1CC1c1ccc(F)cc1

ion formed,atom,proton affinity (kJ/mol)
[NH+]#CC1CC1c1ccc(F)cc1,N,820

## cyanomethylcyclopropane (N#CCC1CC1)

ion formed,atom,proton affinity (kJ/mol)
[NH+]#CCC1CC1,N,800